A relaxed molecule: calculated positions (Å); atoms in the order of the SMILES, hydrogens last

CS(=O)(=O)C/C=C\Oc1ccccc1:

atom  x (Å)   y (Å)   z (Å)
C1    0.127   0.508   -3.208
S2    -0.404  2.177   -2.988
O3    0.645   3.045   -3.439
O4    -1.724  2.304   -3.533
C5    -0.518  2.351   -1.215
C6    -1.559  1.471   -0.617
C7    -1.274  0.339   0.026
O8    0.010   -0.124  0.104
C9    0.337   -0.890  1.200
C10   1.359   -1.816  1.024
C11   1.763   -2.593  2.101
C12   1.149   -2.451  3.343
C13   0.133   -1.519  3.504
C14   -0.277  -0.726  2.434
H15   0.210   0.368   -4.283
H16   1.092   0.376   -2.728
H17   -0.618  -0.164  -2.791
H18   0.473   2.153   -0.814
H19   -0.751  3.409   -1.088
H20   -2.598  1.739   -0.737
H21   -2.029  -0.297  0.468
H22   1.819   -1.914  0.052
H23   2.556   -3.314  1.967
H24   1.464   -3.060  4.178
H25   -0.341  -1.394  4.466
H26   -1.045  0.021   2.569

Bonds of each atom but hydrogen, with their lengths:
C1: S2 1.765, H15 1.087, H16 1.086, H17 1.087
S2: C1 1.765, O3 1.434, O4 1.434, C5 1.785
O3: S2 1.434
O4: S2 1.434
C5: S2 1.785, C6 1.489, H18 1.087, H19 1.091
C6: C5 1.489, C7 1.333, H20 1.080
C7: C6 1.333, O8 1.367, H21 1.082
O8: C7 1.367, C9 1.377
C9: O8 1.377, C10 1.390, C14 1.388
C10: C9 1.390, C11 1.388, H22 1.080
C11: C10 1.388, C12 1.393, H23 1.080
C12: C11 1.393, C13 1.388, H24 1.080
C13: C12 1.388, C14 1.394, H25 1.080
C14: C9 1.388, C13 1.394, H26 1.080

Double bonds: S2=O3, S2=O4, C6=C7
Aromatic bonds: C9:C10, C9:C14, C10:C11, C11:C12, C12:C13, C13:C14

C6=C7 Z: C5 and O8 on the same side